Relaxed molecules: computed positions (nm); atoms in no particular order

26
C8H13BN2O2
O -0.2155 0.3941 0.0672
C -0.2204 -0.0446 0.1218
H -0.3140 0.1488 0.1484
H 0.0537 0.2903 -0.0593
H -0.1988 0.4866 0.0481
N -0.1170 -0.1136 0.0751
H -0.0297 -0.2907 -0.0939
C 0.0978 -0.1246 -0.0375
H 0.2440 -0.2611 0.0435
C -0.2293 0.0936 0.1103
O -0.0051 0.3639 -0.0374
C 0.1614 -0.1999 0.0798
H 0.0884 -0.2646 0.1279
N -0.0186 0.0887 0.0000
C 0.0445 -0.2255 -0.1396
H -0.2986 -0.1021 0.1700
C 0.2023 -0.0355 -0.1036
H 0.1267 -0.2866 -0.1771
C -0.0191 -0.0436 0.0153
B -0.1146 0.3140 0.0245
C -0.1242 0.1583 0.0475
H 0.1603 0.0187 -0.1882
H 0.2421 0.0376 -0.0333
H -0.0016 -0.1744 -0.2242
H 0.2846 -0.0974 -0.1393
H 0.2005 -0.1304 0.1541

Bonds of each atom but hydrogen, with their lengths:
O1: H5 0.0959, B20 0.1357
C2: N6 0.1328, C10 0.1390, H16 0.1084
N6: C2 0.1328, C19 0.1344
C8: C12 0.1532, C15 0.1531, C17 0.1524, C19 0.1517
C10: C2 0.1390, H3 0.1080, C21 0.1385
O11: H4 0.0967, B20 0.1353
C12: C8 0.1532, H9 0.1090, H13 0.1088, H26 0.1090
N14: C19 0.1332, C21 0.1351
C15: H7 0.1088, C8 0.1531, H18 0.1091, H24 0.1091
C17: C8 0.1524, H22 0.1089, H23 0.1089, H25 0.1090
C19: N6 0.1344, C8 0.1517, N14 0.1332
B20: O1 0.1357, O11 0.1353, C21 0.1577
C21: C10 0.1385, N14 0.1351, B20 0.1577

Aromatic bonds: C2:N6, C2:C10, N6:C19, C10:C21, N14:C19, N14:C21

SMILES: CC(C)(C)c1nccc(B(O)O)n1

Atoms in the order of the SMILES: C12, C8, C15, C17, C19, N6, C2, C10, C21, B20, O11, O1, N14


23
C6H10N2O5
O -0.1881 -0.0429 0.1348
O 0.0315 -0.1956 0.0596
H -0.3693 0.1473 -0.1235
O -0.2148 0.0262 -0.0773
H 0.2819 -0.0843 0.0356
N 0.1314 0.0535 -0.0158
C 0.2035 -0.0252 0.0840
C -0.1529 -0.0416 0.0200
H 0.1322 -0.0903 -0.1697
N 0.2070 0.1565 -0.0725
H 0.1545 -0.1845 0.2185
H 0.0330 -0.0554 0.2113
H -0.2983 0.1774 0.0376
C -0.0346 -0.1195 -0.0378
C 0.0612 -0.0285 -0.1137
H 0.2489 0.0418 0.1562
H -0.0764 -0.1907 -0.1091
C -0.3289 0.1016 -0.0339
O 0.2991 0.2004 -0.0060
H -0.4019 0.0358 0.0124
O 0.1715 0.1975 -0.1816
H 0.0069 0.0354 -0.1821
C 0.1029 -0.1151 0.1528

Bonds of each atom but hydrogen, with their lengths:
O1: C8 0.1201
O2: C14 0.1402, C23 0.1424
O4: C8 0.1338, C18 0.1435
N6: C7 0.1461, N10 0.1398, C15 0.1457
C7: H5 0.1095, N6 0.1461, H16 0.1085, C23 0.1514
C8: O1 0.1201, O4 0.1338, C14 0.1530
N10: N6 0.1398, O19 0.1218, O21 0.1218
C14: O2 0.1402, C8 0.1530, C15 0.1524, H17 0.1091
C15: N6 0.1457, H9 0.1095, C14 0.1524, H22 0.1082
C18: H3 0.1084, O4 0.1435, H13 0.1086, H20 0.1086
O19: N10 0.1218
O21: N10 0.1218
C23: O2 0.1424, C7 0.1514, H11 0.1086, H12 0.1090

Double bonds: O1=C8, N10=O21

SMILES: COC(=O)[C@H]1CN([N+](=O)[O-])CCO1

Atoms in the order of the SMILES: C18, O4, C8, O1, C14, C15, N6, N10, O21, O19, C7, C23, O2


21
C6H8NO5P
C -0.0050 0.0255 0.0445
O -0.1107 -0.1401 -0.0831
O -0.1304 0.0655 0.0768
O -0.0607 0.2425 0.2415
C -0.1008 -0.2549 -0.1658
C 0.2226 0.0449 0.0625
O -0.1301 0.3083 0.0138
O -0.3071 0.2166 0.1745
H -0.0476 -0.2320 -0.2583
H -0.0504 -0.3363 -0.1136
C 0.2430 -0.0633 -0.0196
H 0.3047 0.1000 0.1059
C 0.1323 -0.1308 -0.0723
H 0.3432 -0.0960 -0.0430
H -0.2082 0.3311 -0.0373
H -0.2027 -0.2836 -0.1885
H 0.1466 -0.2163 -0.1366
N 0.0991 0.0881 0.0944
P -0.1684 0.2120 0.1338
H 0.0254 0.2055 0.2109
C 0.0052 -0.0867 -0.0406

Bonds of each atom but hydrogen, with their lengths:
C1: O3 0.1355, N18 0.1313, C21 0.1412
O2: C5 0.1418, C21 0.1345
O3: C1 0.1355, P19 0.1617
O4: P19 0.1553, H20 0.0986
C5: O2 0.1418, H9 0.1091, H10 0.1090, H16 0.1083
C6: C11 0.1373, H12 0.1080, N18 0.1347
O7: H15 0.0961, P19 0.1586
O8: P19 0.1446
C11: C6 0.1373, C13 0.1400, H14 0.1080
C13: C11 0.1400, H17 0.1079, C21 0.1382
N18: C1 0.1313, C6 0.1347
P19: O3 0.1617, O4 0.1553, O7 0.1586, O8 0.1446
C21: C1 0.1412, O2 0.1345, C13 0.1382

Double bond: O8=P19
Aromatic bonds: C1:N18, C1:C21, C6:C11, C6:N18, C11:C13, C13:C21

SMILES: COc1cccnc1OP(=O)(O)O

Atoms in the order of the SMILES: C5, O2, C21, C13, C11, C6, N18, C1, O3, P19, O8, O4, O7


25
C8H15PS
S -0.2702 -0.0126 -0.0514
H -0.0299 -0.3111 -0.1542
P -0.0465 -0.1867 0.0575
H -0.2482 -0.3087 -0.0062
H 0.2075 0.2117 -0.1028
C 0.0095 0.1679 -0.0222
H 0.1434 0.0775 0.1246
H 0.0049 0.1540 0.2045
C 0.1429 0.2937 0.0895
H 0.0897 -0.0102 -0.1091
H 0.0974 0.3489 -0.1265
H 0.1240 -0.2322 -0.1124
C -0.0071 0.0404 -0.1038
H -0.2604 -0.2407 0.1565
C 0.0719 0.1597 0.1189
C 0.0380 -0.2857 -0.0728
C -0.1937 -0.2902 0.0863
H 0.0741 -0.3776 -0.0267
C 0.1224 0.2657 -0.0611
H -0.0862 0.2200 -0.0180
C -0.1116 -0.0497 -0.0425
H -0.1608 -0.3846 0.1297
H 0.0828 0.3783 0.1222
H -0.0383 0.0660 -0.2052
H 0.2447 0.3062 0.1254

Bonds of each atom but hydrogen, with their lengths:
S1: C21 0.1631
P3: C16 0.1842, C17 0.1822, C21 0.1817
C6: C13 0.1523, C15 0.1545, C19 0.1544, H20 0.1090
C9: C15 0.1545, C19 0.1545, H23 0.1088, H25 0.1087
C13: C6 0.1523, H10 0.1094, C21 0.1510, H24 0.1091
C15: C6 0.1545, H7 0.1091, H8 0.1089, C9 0.1545
C16: H2 0.1090, P3 0.1842, H12 0.1087, H18 0.1090
C17: P3 0.1822, H4 0.1089, H14 0.1088, H22 0.1090
C19: H5 0.1091, C6 0.1544, C9 0.1545, H11 0.1087
C21: S1 0.1631, P3 0.1817, C13 0.1510

Double bond: S1=C21

SMILES: CP(C)C(=S)CC1CCC1

Atoms in the order of the SMILES: C16, P3, C17, C21, S1, C13, C6, C19, C9, C15


13
C2H6F2OSSi
O 0.0474 0.0628 0.0003
S 0.1677 -0.2028 -0.1163
H 0.1337 0.0508 -0.2415
H -0.1325 0.1511 0.1659
H 0.2065 -0.2200 0.0109
H -0.1404 0.0899 -0.0815
C -0.1511 0.0512 0.1269
C -0.0888 0.0277 -0.0083
F -0.1039 -0.0388 0.2164
H -0.1024 -0.0775 -0.0343
H 0.2872 0.0650 -0.0518
Si 0.1620 0.0088 -0.1031
F -0.2852 0.0321 0.1167

Bonds of each atom but hydrogen, with their lengths:
O1: C8 0.1409, Si12 0.1635
S2: H5 0.1341, Si12 0.2121
C7: H4 0.1088, C8 0.1507, F9 0.1354, F13 0.1358
C8: O1 0.1409, H6 0.1090, C7 0.1507, H10 0.1092
F9: C7 0.1354
Si12: O1 0.1635, S2 0.2121, H3 0.1474, H11 0.1465
F13: C7 0.1358

SMILES: FC(F)CO[SiH2]S

Atoms in the order of the SMILES: F13, C7, F9, C8, O1, Si12, S2


16
C5H8O3
H -0.3496 -0.0335 0.0213
H 0.2501 -0.0173 0.1959
H -0.0259 0.0457 -0.2496
O -0.2994 -0.0448 0.1032
O 0.1147 0.0004 0.0472
H -0.1205 0.0557 0.1225
C -0.1539 0.0022 -0.0811
C -0.0235 0.0255 -0.1436
C 0.0965 0.0242 -0.0836
H 0.3092 -0.0712 0.0373
C -0.1655 -0.0270 0.0670
O -0.2561 0.0061 -0.1480
H 0.2932 0.1031 0.0726
C 0.2506 0.0042 0.0897
H 0.1866 0.0430 -0.1410
H -0.1064 -0.1160 0.0900

Bonds of each atom but hydrogen, with their lengths:
O4: H1 0.0967, C11 0.1398
O5: C9 0.1342, C14 0.1424
C7: C8 0.1465, C11 0.1514, O12 0.1222
C8: H3 0.1079, C7 0.1465, C9 0.1342
C9: O5 0.1342, C8 0.1342, H15 0.1085
C11: O4 0.1398, H6 0.1093, C7 0.1514, H16 0.1093
O12: C7 0.1222
C14: H2 0.1084, O5 0.1424, H10 0.1089, H13 0.1090

Double bonds: C7=O12, C8=C9

C9=C8 Z: O5 and C7 on the same side

SMILES: CO/C=C\C(=O)CO

Atoms in the order of the SMILES: C14, O5, C9, C8, C7, O12, C11, O4


18
C6H7F3OS
H 0.0564 0.1361 0.0579
C -0.1539 -0.0302 -0.0372
O -0.1802 0.1786 -0.1367
S 0.0741 -0.1356 0.0860
H 0.1059 0.0666 -0.0954
F 0.0077 0.3734 -0.0419
H -0.1460 -0.2191 0.0492
C -0.0897 -0.1290 0.0280
F 0.2076 0.2986 -0.0682
C -0.1053 0.1022 -0.0794
H -0.2573 -0.0474 -0.0641
F 0.0673 0.2880 -0.2309
C 0.0726 -0.3002 0.1591
H 0.1716 -0.3161 0.2007
H 0.0531 -0.3756 0.0833
C 0.0387 0.1394 -0.0497
C 0.0785 0.2761 -0.0988
H -0.0011 -0.3059 0.2387

Bonds of each atom but hydrogen, with their lengths:
C2: C8 0.1347, C10 0.1472, H11 0.1082
O3: C10 0.1214
S4: C8 0.1739, C13 0.1801
F6: C17 0.1331
C8: C2 0.1347, S4 0.1739, H7 0.1083
F9: C17 0.1346
C10: C2 0.1472, O3 0.1214, C16 0.1517
F12: C17 0.1331
C13: S4 0.1801, H14 0.1086, H15 0.1087, H18 0.1086
C16: H1 0.1091, H5 0.1091, C10 0.1517, C17 0.1506
C17: F6 0.1331, F9 0.1346, F12 0.1331, C16 0.1506

Double bonds: C2=C8, O3=C10

C8=C2 Z: S4 and C10 on the same side

SMILES: CS/C=C\C(=O)CC(F)(F)F

Atoms in the order of the SMILES: C13, S4, C8, C2, C10, O3, C16, C17, F12, F6, F9


22
C6H13NOSi
H 0.1034 0.1938 0.1592
C 0.0907 0.1967 -0.0536
C -0.0978 0.1465 0.1035
H -0.1702 0.1706 0.0254
C 0.0328 0.2239 0.0819
H 0.2516 0.0759 0.0079
H 0.0130 0.3304 0.0936
O 0.0078 -0.0502 0.1895
H 0.2347 0.1014 -0.1746
H -0.0805 -0.2566 0.1036
Si 0.0290 -0.2583 -0.1182
H -0.1414 0.1741 0.1995
C -0.0694 -0.0020 0.1081
H 0.0443 -0.4046 -0.1322
H -0.1871 -0.0316 -0.0553
C -0.1089 -0.2207 0.0047
H -0.0080 -0.2012 -0.2495
C 0.1981 0.1208 -0.0748
H -0.2011 -0.2715 -0.0235
H 0.1558 -0.1982 -0.0735
H 0.0381 0.2392 -0.1386
N -0.1350 -0.0780 0.0168

Bonds of each atom but hydrogen, with their lengths:
C2: C5 0.1498, C18 0.1332, H21 0.1086
C3: H4 0.1092, C5 0.1533, H12 0.1090, C13 0.1513
C5: H1 0.1089, C2 0.1498, C3 0.1533, H7 0.1090
O8: C13 0.1221
Si11: H14 0.1478, C16 0.1885, H17 0.1479, H20 0.1473
C13: C3 0.1513, O8 0.1221, N22 0.1357
C16: H10 0.1090, Si11 0.1885, H19 0.1090, N22 0.1456
C18: C2 0.1332, H6 0.1082, H9 0.1081
N22: C13 0.1357, H15 0.1003, C16 0.1456

Double bonds: C2=C18, O8=C13

SMILES: C=CCCC(=O)NC[SiH3]

Atoms in the order of the SMILES: C18, C2, C5, C3, C13, O8, N22, C16, Si11